Reaction enthalpies from bond strengths, computed (gas phase, 298.15 K, bond dissociation enthalpies in kJ/mol, ±2 kJ/mol)

c1cnc2[nH]cnc2c1 + OO → Oc1cnc2[nH]cnc2c1 + O; broken C-H in c1cnc2[nH]cnc2c1 476.5, O-O in OO 209.5; formed C-O in Oc1cnc2[nH]cnc2c1 461.1, H-O in O 496.4; ΔH 686.0 - 957.5 = -271.5 kJ/mol